# Computed reaction energies (gas phase, 298.15 K, from a machine-learned potential, ±2 kJ/mol)

{"reaction": "CNc1cn[nH]n1 + chlorine, ClCl -> ClCNc1cn[nH]n1 + hydrogen chloride, Cl", "heat_of_reaction_kj_per_mol": -133, "gibbs_energy_of_reaction_kj_per_mol": -131}